Reaction energies (computed, gas phase, 298.15 K, from a machine-learned potential, ±0.6 kcal/mol):

reaction: type; reaction enthalpy (kcal/mol); ΔG (kcal/mol)
OB(O)c1nc[nH]n1 + nitric acid, O[N+](=O)[O-] -> O=[N+]([O-])c1nc(B(O)O)n[nH]1 + water, O: nitration of the aromatic ring with nitric acid; -28.4; -26.9
CCc1cccnc1O + nitric acid, O[N+](=O)[O-] -> CCc1c([N+](=O)[O-])ccnc1O + water, O: nitration of the aromatic ring with nitric acid; -26.1; -24.5
OCCC1COOC1 -> C=CC1COOC1 + water, O: loss of water; 8.3; -3.0
C#CCC(C)C#N + methane, C -> acetylene, C#C + CCC(C)C#N: exchange of groups with methane; 5.8; 5.9
COC(=O)C=CCl + water, O -> COC(=O)C(O)CCl: addition of water to the C=C bond; -10.5; 0.9
N#CC(Cl)CO -> N#CC(Cl)C=O + hydrogen, [H][H]: loss of hydrogen from the alcohol; 23.9; 14.7
CON1CCC(C#N)C1 + methane, C -> hydrogen cyanide, C#N + CON1CCC(C)C1: exchange of groups with methane; 10.0; 9.5
FC(F)(F)C1CCCN1 + chlorine, ClCl -> FC(F)(F)C1CCC(Cl)N1 + hydrogen chloride, Cl: chlorination of a saturated carbon; -36.8; -36.1